Isomers, computed (gas phase, 298.15 K)

C10H18F3NO4S (±1.2 kJ/mol)

isomer: relative enthalpy (kJ/mol)
CS(=O)(=O)C[C@@H]1CC[C@@H](OC(F)(F)F)CN[C@@H]1CO: 5.6
CS(=O)(=O)C[C@@H]1CC[C@@H](OC(F)(F)F)CN[C@H]1CO: 5.1
CS(=O)(=O)C[C@@H]1CC[C@H](OC(F)(F)F)CN[C@@H]1CO: 2.5
CS(=O)(=O)C[C@@H]1CC[C@H](OC(F)(F)F)CN[C@H]1CO: 0.0

C14H13NO2 (±3 kJ/mol)

O=[N+]([O-])CCc1cccc(-c2ccccc2)c1: 81.7
C#CCC[C@@H](OC(C)=O)c1ccc(C#N)cc1: 0.0

C18H22O5S (±1.4 kJ/mol)

COC(=O)c1ccccc1C(=O)[C@@H]1CCCSC[C@@H](C(=O)OC)C1: 3.8
COC(=O)c1ccccc1C(=O)[C@@H]1CCCSC[C@H](C(=O)OC)C1: 0.0

C16H12ClN (±1.2 kJ/mol)

C/C(=C\c1ccc(Cl)cc1)c1ccc(C#N)cc1: 1.1
C/C(=C/c1ccc(Cl)cc1)c1ccc(C#N)cc1: 0.0

C7H12O4 (±2 kJ/mol)

O=C(CCCO)OC[C@@H]1CO1: 138.8
COCC(=O)OCCC(C)=O: 68.1
CC(=O)CCC(=O)OCCO: 0.0

C14H18 (±3 kJ/mol)

CC/C=C\[C@@H]1C[C@H]1Cc1ccccc1: 10.6
CC/C=C/[C@@H]1C[C@@H]1c1ccc(C)cc1: 0.0

C11H19BN4O3S (±1.3 kJ/mol)

C[C@@H](Oc1nnns1)[C@H]1CC[C@@H]2NC[C@@H](B(O)O)[C@@H]2C1: 11.8
C[C@@H](Oc1nnns1)[C@@H]1CC[C@@H]2NC[C@H](B(O)O)[C@@H]2C1: 9.4
C[C@@H](Oc1nnns1)[C@@H]1CC[C@H]2NC[C@H](B(O)O)[C@H]2C1: 0.4
C[C@@H](Oc1nnns1)[C@@H]1CC[C@H]2NC[C@@H](B(O)O)[C@H]2C1: 0.0

C11H14O3S (±3 kJ/mol)

COc1ccc(C[C@@H](C=O)[S@@](C)=O)cc1: 110.9
Cc1ccc(C[C@@H](C=O)S(C)(=O)=O)cc1: 9.7
Cc1ccc([C@@H](C=O)CS(C)(=O)=O)cc1: 0.0